## Computed reaction enthalpies from bond strengths (gas phase, 298.15 K, bond dissociation enthalpies in kJ/mol, machine-learned potential, ±3 kJ/mol)

O=C(Cc1cccs1)C(=O)CC(F)(F)F + [H][H] (hydrogen) -> Cc1cccs1 (2-methylthiophene) + O=CC(=O)CC(F)(F)F; broken C-C in O=C(Cc1cccs1)C(=O)CC(F)(F)F 294.3, H-H in [H][H] (hydrogen) 435.4; formed C-H in Cc1cccs1 (2-methylthiophene) 364.0, C-H in O=CC(=O)CC(F)(F)F 375.2; ΔH 729.7 - 739.2 = -9.5 kJ/mol